# Reaction thermochemistry, calculated (isolated molecules, 298.15 K, ±0.6 kcal/mol)

reaction: type | heat of reaction (kcal/mol) | ΔG (kcal/mol)
CN(C)COC[N+](=O)[O-] + chlorine (ClCl) -> CN(CCl)COC[N+](=O)[O-] + hydrogen chloride (Cl): chlorination of a saturated carbon | -31.6 | -30.9
CN(C)COC[N+](=O)[O-] + chlorine (ClCl) -> CN(C)COC(Cl)[N+](=O)[O-] + hydrogen chloride (Cl): chlorination of a saturated carbon | -26.3 | -25.6